Effects of one substituent (calculated, gas phase, 298.15 K, ±0.02 eV)

Bond dissociation enthalpy

| substituent | molecule | product | bond dissociation enthalpy (eV) |
| --- | --- | --- | --- |
| vinyl | C=CCC(C#N)OC(C)=O | C=C[CH]C(C#N)OC(C)=O + [H] | 3.833 |
| 4-aminophenyl | CC(=O)OC(C#N)Cc1ccc(N)cc1 | CC(=O)OC(C#N)[CH]c1ccc(N)cc1 + [H] | 3.915 |
| silyl | CC(=O)OC(C#N)C[SiH3] | CC(=O)OC(C#N)[CH][SiH3] + [H] | 4.305 |
| tert-butyl | CC(=O)OC(C#N)CC(C)(C)C | CC(=O)OC(C#N)[CH]C(C)(C)C + [H] | 4.338 |
| nitro | CC(=O)OC(C#N)C[N+](=O)[O-] | CC(=O)OC(C#N)[CH][N+](=O)[O-] + [H] | 4.383 |
| H | CC(=O)OC(C)C#N | [CH2]C(C#N)OC(C)=O + [H] | 4.505 |

Deprotonation enthalpy

| substituent | molecule | product | deprotonation enthalpy (eV) |
| --- | --- | --- | --- |
| nitro | O=[N+]([O-])C1CNCCO1 | O=[N+]([O-])C1C[N-]CCO1 | 16.140 |
| methylsulfonyl | CS(=O)(=O)C1CNCCO1 | CS(=O)(=O)C1C[N-]CCO1 | 16.188 |
| carbamoyl | NC(=O)C1CNCCO1 | NC(=O)C1C[N-]CCO1 | 16.198 |
| carboxy | O=C(O)C1CNCCO1 | O=C(O)C1C[N-]CCO1 | 16.206 |
| cyano | N#CC1CNCCO1 | N#CC1C[N-]CCO1 | 16.215 |
| acetamido | CC(=O)NC1CNCCO1 | CC(=O)NC1C[N-]CCO1 | 16.219 |
| hydroxymethyl | OCC1CNCCO1 | OCC1C[N-]CCO1 | 16.273 |
| bromo | BrC1CNCCO1 | BrC1C[N-]CCO1 | 16.375 |
| hydroxy | OC1CNCCO1 | OC1C[N-]CCO1 | 16.382 |
| trifluoromethyl | FC(F)(F)C1CNCCO1 | FC(F)(F)C1C[N-]CCO1 | 16.400 |
| acetyl | CC(=O)C1CNCCO1 | CC(=O)C1C[N-]CCO1 | 16.413 |
| formyl | O=CC1CNCCO1 | O=CC1C[N-]CCO1 | 16.427 |
| chloro | ClC1CNCCO1 | ClC1C[N-]CCO1 | 16.457 |
| mercapto | SC1CNCCO1 | SC1C[N-]CCO1 | 16.482 |
| methoxycarbonyl | COC(=O)C1CNCCO1 | COC(=O)C1C[N-]CCO1 | 16.494 |
| fluoro | FC1CNCCO1 | FC1C[N-]CCO1 | 16.501 |
| acetoxy | CC(=O)OC1CNCCO1 | CC(=O)OC1C[N-]CCO1 | 16.514 |
| ethynyl | C#CC1CNCCO1 | C#CC1C[N-]CCO1 | 16.523 |
| phenyl | c1ccc(C2CNCCO2)cc1 | c1ccc(C2C[N-]CCO2)cc1 | 16.578 |
| methylthio | CSC1CNCCO1 | CSC1C[N-]CCO1 | 16.591 |
| benzyl | c1ccc(CC2CNCCO2)cc1 | c1ccc(CC2C[N-]CCO2)cc1 | 16.660 |
| aminomethyl | NCC1CNCCO1 | NCC1C[N-]CCO1 | 16.664 |
| vinyl | C=CC1CNCCO1 | C=CC1C[N-]CCO1 | 16.679 |
| amino | NC1CNCCO1 | NC1C[N-]CCO1 | 16.683 |
| methoxy | COC1CNCCO1 | COC1C[N-]CCO1 | 16.707 |
| dimethylamino | CN(C)C1CNCCO1 | CN(C)C1C[N-]CCO1 | 16.742 |
| tert-butyl | CC(C)(C)C1CNCCO1 | CC(C)(C)C1C[N-]CCO1 | 16.759 |
| H | C1COCCN1 | C1COCC[N-]1 | 16.761 |
| isopropyl | CC(C)C1CNCCO1 | CC(C)C1C[N-]CCO1 | 16.764 |
| cyclopropyl | C1COC(C2CC2)CN1 | C1COC(C2CC2)C[N-]1 | 16.767 |
| ethyl | CCC1CNCCO1 | CCC1C[N-]CCO1 | 16.782 |
| methyl | CC1CNCCO1 | CC1C[N-]CCO1 | 16.795 |